Electron affinities of radicals (calculated, isolated molecules, 298.15 K, ±2 kJ/mol)

radical: anion, electron affinity (kJ/mol)
CC([O])(C#N)[Si](C)(C)C: CC([O-])(C#N)[Si](C)(C)C, 233.7
CC([O])(C#N)c1ccc(C(F)(F)F)cc1: CC([O-])(C#N)c1ccc(C(F)(F)F)cc1, 329.9
CC([O])(C#N)c1ccccc1: CC([O-])(C#N)c1ccccc1, 300.4